**Vibrations, computed (gas phase, harmonic)**

**C=C/C=N/OC(=O)CCN, C6H10N2O2**

Frequencies (harmonic, cm-1): 25, 55, 82, 91, 150, 174, 218, 285, 301, 315, 323, 434, 491, 564, 587, 673, 689, 870, 880, 906, 946, 947, 961, 974, 1001, 1027, 1076, 1126, 1136, 1204, 1224, 1238, 1305, 1338, 1356, 1397, 1436, 1456, 1460, 1510, 1632, 1661, 1688, 1834, 3010, 3058, 3090, 3110, 3126, 3153, 3196, 3252, 3511, 3597
Zero-point energy: 101.7 kcal/mol
Entropy at 298.15 K (vibrations below 60 cm^-1 counted as 60): 437.2 J/(mol K)
Rotational constants (GHz): 5.758, 0.451, 0.434

**C=C/C=N\OC(=O)CCN, C6H10N2O2**

Frequencies (harmonic, cm-1): 19, 48, 96, 101, 135, 158, 218, 295, 313, 324, 395, 416, 484, 575, 635, 707, 721, 872, 885, 897, 932, 934, 954, 962, 990, 1025, 1077, 1125, 1134, 1199, 1219, 1237, 1315, 1328, 1355, 1397, 1436, 1451, 1456, 1510, 1638, 1662, 1690, 1837, 3011, 3056, 3090, 3109, 3151, 3170, 3221, 3250, 3509, 3594
Zero-point energy: 102.0 kcal/mol
Entropy at 298.15 K (vibrations below 60 cm^-1 counted as 60): 434.8 J/(mol K)
Rotational constants (GHz): 3.977, 0.525, 0.486

**CCc1cccc([C@@](S)(NN)OC(F)(F)F)n1, C9H12F3N3OS**

Frequencies (harmonic, cm-1): 24, 38, 63, 75, 104, 127, 147, 155, 194, 219, 228, 244, 260, 272, 307, 330, 338, 377, 396, 415, 455, 461, 501, 553, 577, 627, 637, 664, 671, 722, 761, 789, 812, 822, 829, 866, 913, 927, 961, 984, 1010, 1012, 1013, 1052, 1088, 1095, 1123, 1173, 1195, 1216, 1220, 1246, 1269, 1272, 1277, 1300, 1316, 1350, 1375, 1409, 1464, 1491, 1492, 1505, 1515, 1519, 1624, 1643, 1691, 2700, 3042, 3053, 3097, 3121, 3130, 3191, 3206, 3226, 3435, 3560, 3577
Zero-point energy: 136.0 kcal/mol
Entropy at 298.15 K (vibrations below 60 cm^-1 counted as 60): 545.2 J/(mol K)
Rotational constants (GHz): 0.671, 0.296, 0.257